## Enthalpies of homolysis (computed, isolated molecules, 298.15 K, ±2 kJ/mol)

### COC(CN)CC(=O)O

bond: radicals formed | enthalpy of homolysis (kJ/mol)
O-H: COC(CN)CC([O])=O + hydrogen atom, [H] | 462
C-O: COC(CN)C[C]=O + hydroxyl radical, [OH] | 462
N-H: COC(C[NH])CC(=O)O + hydrogen atom, [H] | 421
C-H: [CH2]OC(CN)CC(=O)O + hydrogen atom, [H] | 409
C-H: COC([CH]C(=O)O)CN + hydrogen atom, [H] | 402
C-C: [CH2]C(CN)OC + O=[C]O | 391
C-H: CO[C](CN)CC(=O)O + hydrogen atom, [H] | 390
C-H: COC([CH]N)CC(=O)O + hydrogen atom, [H] | 384
C-N: [CH2]C(CC(=O)O)OC + amino radical, [NH2] | 366
C-O: methoxy radical, C[O] + NC[CH]CC(=O)O | 361
C-O: methyl radical, [CH3] + NCC([O])CC(=O)O | 351
C-C: CO[CH]CN + [CH2]C(=O)O | 348
C-C: CO[CH]CC(=O)O + [CH2]N | 337

### COC(CN)CN(C)C

N-H: COC(C[NH])CN(C)C + hydrogen atom, [H] | 420
C-H: [CH2]OC(CN)CN(C)C + hydrogen atom, [H] | 397
C-H: CO[C](CN)CN(C)C + hydrogen atom, [H] | 392
C-H: COC([CH]N)CN(C)C + hydrogen atom, [H] | 386
C-H: [CH2]N(C)CC(CN)OC + hydrogen atom, [H] | 385
C-H: COC([CH]N(C)C)CN + hydrogen atom, [H] | 379
C-N: [CH2]C(CN(C)C)OC + amino radical, [NH2] | 364
C-O: methoxy radical, C[O] + CN(C)C[CH]CN | 359
C-O: methyl radical, [CH3] + CN(C)CC([O])CN | 335
C-C: CO[CH]CN(C)C + [CH2]N | 328
C-N: [CH2]C(CN)OC + C[N]C | 326
C-N: C[N]CC(CN)OC + methyl radical, [CH3] | 322
C-C: CO[CH]CN + [CH2]N(C)C | 320

### COC(CN)CSC

N-H: COC(C[NH])CSC + hydrogen atom, [H] | 422
C-H: [CH2]OC(CN)CSC + hydrogen atom, [H] | 399
C-H: CO[C](CN)CSC + hydrogen atom, [H] | 391
C-H: [CH2]SCC(CN)OC + hydrogen atom, [H] | 391
C-H: COC([CH]SC)CN + hydrogen atom, [H] | 384
C-H: COC([CH]N)CSC + hydrogen atom, [H] | 382
C-N: [CH2]C(CSC)OC + amino radical, [NH2] | 365
C-O: methoxy radical, C[O] + CSC[CH]CN | 359
C-O: methyl radical, [CH3] + CSCC([O])CN | 347
C-C: CO[CH]CN + [CH2]SC | 328
C-C: CO[CH]CSC + [CH2]N | 325
C-S: COC(CN)C[S] + methyl radical, [CH3] | 306
C-S: [CH2]C(CN)OC + C[S] | 304

### COC(CN)Cc1ccc(N)cc1

C-H: COC(CN)Cc1c[c]c(N)cc1 + hydrogen atom, [H] | 472
C-H: COC(CN)Cc1[c]cc(N)cc1 + hydrogen atom, [H] | 470
C-N: COC(CN)Cc1cc[c]cc1 + amino radical, [NH2] | 434
C-C: [CH2]C(CN)OC + Nc1cc[c]cc1 | 434
N-H: COC(C[NH])Cc1ccc(N)cc1 + hydrogen atom, [H] | 419
C-H: CO[C](CN)Cc1ccc(N)cc1 + hydrogen atom, [H] | 402
C-H: [CH2]OC(CN)Cc1ccc(N)cc1 + hydrogen atom, [H] | 398
C-H: COC([CH]N)Cc1ccc(N)cc1 + hydrogen atom, [H] | 380
N-H: COC(CN)Cc1ccc([NH])cc1 + hydrogen atom, [H] | 376
C-O: methoxy radical, C[O] + NC[CH]Cc1ccc(N)cc1 | 366
C-H: COC([CH]c1ccc(N)cc1)CN + hydrogen atom, [H] | 365
C-N: [CH2]C(Cc1ccc(N)cc1)OC + amino radical, [NH2] | 363
C-O: methyl radical, [CH3] + NCC([O])Cc1ccc(N)cc1 | 346
C-C: CO[CH]Cc1ccc(N)cc1 + [CH2]N | 334
C-C: CO[CH]CN + [CH2]c1ccc(N)cc1 | 307

### COCC(CN)C1CC1

C-H: COCC(CN)C1[CH]C1 + hydrogen atom, [H] | 455
C-H: COCC(CN)[C]1CC1 + hydrogen atom, [H] | 444
N-H: COCC(C[NH])C1CC1 + hydrogen atom, [H] | 417
C-C: COC[CH]CN + [CH]1CC1 | 415
C-H: [CH2]OCC(CN)C1CC1 + hydrogen atom, [H] | 402
C-H: COC[C](CN)C1CC1 + hydrogen atom, [H] | 401
C-H: CO[CH]C(CN)C1CC1 + hydrogen atom, [H] | 398
C-H: COCC([CH]N)C1CC1 + hydrogen atom, [H] | 391
C-O: methoxy radical, C[O] + [CH2]C(CN)C1CC1 | 360
C-N: [CH2]C(COC)C1CC1 + amino radical, [NH2] | 359
C-C: [CH2]OC + NC[CH]C1CC1 | 352
C-O: methyl radical, [CH3] + NCC(C[O])C1CC1 | 347
C-C: COC[CH]C1CC1 + [CH2]N | 336

### COCC(CN)Cc1ccc(F)cc1

C-F: COCC(CN)Cc1cc[c]cc1 + fluorine atom, [F] | 530
C-H: COCC(CN)Cc1c[c]c(F)cc1 + hydrogen atom, [H] | 480
C-H: COCC(CN)Cc1[c]cc(F)cc1 + hydrogen atom, [H] | 473
C-C: [CH2]C(CN)COC + Fc1cc[c]cc1 | 438
N-H: COCC(C[NH])Cc1ccc(F)cc1 + hydrogen atom, [H] | 414
C-H: COC[C](CN)Cc1ccc(F)cc1 + hydrogen atom, [H] | 410
C-H: [CH2]OCC(CN)Cc1ccc(F)cc1 + hydrogen atom, [H] | 403
C-H: CO[CH]C(CN)Cc1ccc(F)cc1 + hydrogen atom, [H] | 399
C-H: COCC([CH]N)Cc1ccc(F)cc1 + hydrogen atom, [H] | 385
C-H: COCC([CH]c1ccc(F)cc1)CN + hydrogen atom, [H] | 372
C-C: [CH2]OC + NC[CH]Cc1ccc(F)cc1 | 363
C-N: [CH2]C(COC)Cc1ccc(F)cc1 + amino radical, [NH2] | 361
C-O: methoxy radical, C[O] + [CH2]C(CN)Cc1ccc(F)cc1 | 361
C-O: methyl radical, [CH3] + NCC(C[O])Cc1ccc(F)cc1 | 352
C-C: COC[CH]Cc1ccc(F)cc1 + [CH2]N | 347
C-C: COC[CH]CN + [CH2]c1ccc(F)cc1 | 331

### COCCC(CN)COC

N-H: COCCC(C[NH])COC + hydrogen atom, [H] | 421
C-H: COC[CH]C(CN)COC + hydrogen atom, [H] | 416
C-H: [CH2]OCC(CN)CCOC + hydrogen atom, [H] | 408
C-H: COCC[C](CN)COC + hydrogen atom, [H] | 407
C-H: [CH2]OCCC(CN)COC + hydrogen atom, [H] | 403
C-H: CO[CH]C(CN)CCOC + hydrogen atom, [H] | 399
C-H: CO[CH]CC(CN)COC + hydrogen atom, [H] | 396
C-H: COCCC([CH]N)COC + hydrogen atom, [H] | 393
C-C: [CH2]COC + COC[CH]CN | 380
C-C: [CH2]OC + [CH2]C(CN)COC | 364
C-O: methoxy radical, C[O] + [CH2]CC(CN)COC | 362
C-N: [CH2]C(CCOC)COC + amino radical, [NH2] | 361
C-O: [CH2]C(CN)CCOC + methoxy radical, C[O] | 361
C-C: COCC[CH]CN + [CH2]OC | 359
C-O: methyl radical, [CH3] + COCC(CN)CC[O] | 350
C-O: COCCC(CN)C[O] + methyl radical, [CH3] | 346
C-C: COC[CH]CCOC + [CH2]N | 345

### COCCCCN

C-H: COC[CH]CCN + hydrogen atom, [H] | 415
N-H: COCCCC[NH] + hydrogen atom, [H] | 414
C-H: COCC[CH]CN + hydrogen atom, [H] | 413
C-H: [CH2]OCCCCN + hydrogen atom, [H] | 401
C-H: CO[CH]CCCN + hydrogen atom, [H] | 396
C-H: COCCC[CH]N + hydrogen atom, [H] | 381
C-C: [CH2]COC + [CH2]CN | 376
C-C: [CH2]OC + [CH2]CCN | 361
C-O: methoxy radical, C[O] + [CH2]CCCN | 360
C-N: [CH2]CCCOC + amino radical, [NH2] | 357
C-O: methyl radical, [CH3] + NCCCC[O] | 349
C-C: [CH2]CCOC + [CH2]N | 343